**Geometry (computed, gas phase, Å, at the energy minimum)**

37
C12H19N3O3
H -1.009 -0.686 -1.493
N 3.724 1.399 -0.892
N 4.954 1.310 -1.450
O 1.038 -1.623 2.819
H -2.789 0.960 -2.074
H 3.707 -1.465 -2.548
H -3.347 -1.858 1.894
C 5.125 0.185 -2.172
C -3.158 0.195 1.321
H 6.051 -0.029 -2.674
C -0.987 0.340 -1.122
C -0.183 0.428 0.189
H -2.331 1.952 -0.710
C -0.126 -0.905 0.932
H -0.443 0.905 -1.881
H 0.627 -1.538 0.469
C 3.123 0.290 -1.290
C 1.229 0.922 -0.070
H -3.572 -0.829 -0.544
C -2.402 0.915 -1.053
H 1.811 1.002 0.851
H 5.616 2.042 -1.279
N 0.398 -0.701 2.336
H -1.746 -1.942 0.048
H -4.092 0.363 1.859
H -2.243 -0.950 2.896
C -3.439 0.197 -0.189
H -0.640 1.169 0.841
H -4.394 0.695 -0.365
O 0.114 0.332 2.924
H 1.212 1.907 -0.539
O 1.859 -0.014 -0.948
C 3.947 -0.520 -2.099
H -2.519 1.041 1.579
C -2.558 -1.104 1.862
H -1.142 -2.669 1.513
C -1.414 -1.715 1.061

Structure: O=[N+]([O-])[C@H]1CCCCCC[C@@H]1COc1cc[nH]n1